Calculated geometry and vibrations (isolated molecules, Å, at the energy minimum):

OB(O)[C@H]1CCC[C@@H](S)CC[C@H]1Cl, C8H16BClO2S:

Frequencies (harmonic, cm-1): 46, 63, 76, 112, 138, 180, 194, 204, 222, 242, 258, 310, 324, 357, 383, 413, 452, 485, 507, 512, 526, 592, 648, 688, 730, 802, 816, 836, 847, 885, 907, 934, 962, 1013, 1022, 1030, 1038, 1046, 1106, 1126, 1133, 1154, 1161, 1195, 1215, 1252, 1265, 1280, 1286, 1308, 1330, 1354, 1357, 1380, 1388, 1392, 1399, 1407, 1413, 1437, 1483, 1488, 1491, 1496, 1514, 2695, 3013, 3021, 3026, 3031, 3033, 3056, 3059, 3067, 3070, 3075, 3091, 3095, 3109, 3854, 3886
Zero-point energy: 639 kJ/mol
Entropy at 298.15 K (vibrations below 60 cm^-1 counted as 60): 495.3 J/(mol K)
Rotational constants (GHz): 0.980, 0.341, 0.313

29
C8H16BClO2S
H 1.36 0.84 2.08
H 1.11 -1.46 2.41
H 1.99 3.85 -1.20
C 0.97 -1.11 1.39
C -1.79 0.12 -0.39
H -1.33 -0.83 -2.27
C -0.84 1.30 -0.47
S -0.20 -3.55 -1.55
H 0.37 -3.08 0.90
H 1.94 -1.21 0.89
C -0.17 -1.88 -0.80
H 0.73 -1.40 -1.19
C -1.42 -1.11 -1.22
B 1.33 2.49 0.01
C -0.01 -2.08 0.71
O 1.78 3.20 1.08
H -0.99 -2.04 1.19
H -2.26 -1.80 -1.16
C 0.57 1.09 0.08
H -0.45 -3.17 -2.80
O 1.57 2.99 -1.24
H -1.92 -0.16 0.66
H -0.78 1.67 -1.49
C 0.61 0.38 1.44
Cl -1.62 2.66 0.44
H 1.51 2.83 1.92
H 1.09 0.47 -0.66
H -2.77 0.47 -0.73
H -0.34 0.52 1.96

OB(O)[C@H]1CCC[C@@H](S)CC[C@@H]1Cl, C8H16BClO2S:

Frequencies (harmonic, cm-1): 43, 60, 83, 113, 154, 188, 222, 230, 240, 255, 262, 284, 321, 358, 370, 392, 437, 467, 491, 549, 597, 633, 673, 708, 738, 775, 792, 837, 852, 870, 923, 949, 986, 1019, 1029, 1039, 1055, 1071, 1094, 1109, 1143, 1151, 1162, 1198, 1222, 1238, 1246, 1284, 1291, 1310, 1320, 1345, 1351, 1376, 1385, 1389, 1396, 1404, 1418, 1424, 1484, 1487, 1493, 1512, 1517, 2698, 3005, 3024, 3032, 3041, 3042, 3059, 3067, 3077, 3080, 3086, 3093, 3100, 3111, 3794, 3845
Zero-point energy: 640 kJ/mol
Entropy at 298.15 K (vibrations below 60 cm^-1 counted as 60): 491.5 J/(mol K)
Rotational constants (GHz): 0.988, 0.346, 0.270

29
C8H16BClO2S
C -1.18 -0.37 1.37
H -0.35 1.58 1.03
H 2.77 -1.08 0.37
C -0.10 -0.19 -1.40
O -1.15 3.51 -1.14
H 0.86 -0.17 2.11
B -0.72 2.30 -1.59
H 0.10 -2.52 0.33
H -1.74 3.43 -0.38
H -0.06 -0.16 -2.48
S 1.88 -3.15 1.78
C 1.83 -1.31 -0.15
H 0.18 3.18 -3.06
H 0.88 -3.76 2.42
H -1.75 -0.18 2.28
O 0.06 2.29 -2.71
C 0.86 -1.94 0.86
H -1.76 -1.10 0.80
H 1.32 0.76 -0.07
H -0.51 -1.17 -1.14
H 2.01 0.27 -1.58
Cl -2.65 1.89 1.05
C 0.17 -0.97 1.82
H 2.06 -2.06 -0.90
C -1.07 0.90 -0.92
C 1.31 -0.04 -0.81
H -0.04 -1.52 2.74
C -1.14 0.96 0.61
H -2.07 0.62 -1.26

OB(O)[C@H]1CCC[C@H]1C#C[C@H](O)Cc1cccnc1, C14H18BNO3:

Frequencies (harmonic, cm-1): 29, 43, 50, 60, 67, 78, 94, 120, 128, 148, 200, 210, 255, 275, 284, 337, 373, 408, 427, 463, 466, 493, 502, 522, 556, 560, 604, 626, 635, 655, 689, 714, 732, 760, 798, 803, 828, 848, 902, 909, 909, 922, 957, 961, 976, 996, 1006, 1019, 1021, 1038, 1044, 1058, 1062, 1071, 1101, 1122, 1138, 1176, 1203, 1206, 1216, 1222, 1247, 1250, 1273, 1284, 1292, 1293, 1308, 1311, 1333, 1355, 1373, 1374, 1381, 1389, 1433, 1440, 1457, 1480, 1487, 1494, 1513, 1516, 1620, 1640, 2291, 3036, 3046, 3048, 3051, 3065, 3066, 3082, 3091, 3103, 3105, 3118, 3173, 3176, 3178, 3204, 3739, 3822, 3849
Zero-point energy: 807 kJ/mol
Entropy at 298.15 K (vibrations below 60 cm^-1 counted as 60): 575.4 J/(mol K)
Rotational constants (GHz): 0.485, 0.357, 0.302

37
C14H18BNO3
H 2.14 3.27 1.70
C 2.02 -1.73 -0.67
O 2.21 -0.66 2.24
H 2.16 0.04 1.59
H -2.91 1.16 -1.94
H -0.71 1.99 -2.24
H -1.65 2.46 1.80
B 0.95 2.39 0.45
O 1.23 3.33 1.39
H -0.90 3.34 -0.28
N 2.05 -1.36 -1.96
C -1.48 1.73 1.01
C -0.12 -0.35 1.96
H -1.09 -2.27 -2.78
H 0.99 -1.27 -3.72
C -0.24 -2.45 -0.80
H -3.29 2.35 0.07
C -0.54 2.32 -0.09
H -2.22 -0.22 -1.11
C 0.94 -1.30 2.32
C 0.94 -1.57 -2.68
H 2.93 -1.58 -0.12
H 0.82 -1.61 3.36
H -0.12 0.60 -1.36
C -0.22 -2.12 -2.15
C -0.83 0.55 1.57
H 1.73 0.94 -0.64
C 0.90 -2.26 -0.03
H -1.14 -2.86 -0.35
H 1.79 -3.14 1.70
C -2.75 1.42 0.22
H 0.03 -3.14 1.70
O 1.96 1.54 0.08
C -0.82 1.44 -1.31
C -2.25 0.87 -1.13
H -3.40 0.72 0.74
C 0.91 -2.56 1.44

OB(O)[C@H]1CCC[C@H]1/C=N/c1coc(C(F)F)c1, C11H14BF2NO3:

Frequencies (harmonic, cm-1): 18, 23, 38, 48, 68, 90, 103, 109, 128, 153, 174, 231, 270, 319, 350, 365, 414, 435, 453, 482, 494, 511, 543, 576, 588, 621, 637, 658, 709, 770, 788, 802, 816, 827, 847, 888, 914, 927, 963, 971, 977, 1002, 1015, 1021, 1034, 1040, 1069, 1096, 1123, 1140, 1160, 1173, 1181, 1204, 1229, 1240, 1241, 1262, 1291, 1297, 1326, 1334, 1344, 1371, 1377, 1382, 1385, 1396, 1419, 1450, 1495, 1503, 1519, 1593, 1663, 1706, 3003, 3030, 3037, 3046, 3053, 3056, 3083, 3095, 3103, 3112, 3273, 3290, 3860, 3890
Zero-point energy: 659 kJ/mol
Entropy at 298.15 K (vibrations below 60 cm^-1 counted as 60): 562.8 J/(mol K)
Rotational constants (GHz): 0.804, 0.190, 0.169

32
C11H14BF2NO3
N 0.43 0.24 0.00
C 4.57 -2.35 1.30
C -3.45 -0.46 -0.57
C -2.92 -0.31 0.87
H -2.78 2.16 -0.46
H -1.87 1.46 1.62
F 4.06 -3.08 2.32
C 2.66 -0.21 -0.81
H -3.56 -1.50 -0.86
C 2.22 -1.25 1.13
H -1.62 -0.36 -1.71
H -2.91 0.64 -2.38
C -1.79 0.75 0.80
F 5.55 -1.56 1.80
C 1.68 -0.37 0.12
C -1.96 1.44 -0.57
H 5.02 -3.03 0.58
H -0.27 -0.51 1.81
H 0.54 3.67 -0.65
B -0.70 2.25 -1.07
H -3.71 0.02 1.55
H 1.76 -1.62 2.02
O 3.77 -0.91 -0.46
C -0.45 0.09 0.91
H -0.62 1.51 -2.87
C -2.46 0.29 -1.46
H -4.43 0.01 -0.65
H 2.70 0.36 -1.72
O -0.22 2.20 -2.35
O -0.18 3.20 -0.23
C 3.48 -1.52 0.72
H -2.54 -1.25 1.26